# Deprotonation enthalpies (calculated, gas phase, 298.15 K, from a machine-learned potential, ±0.02 eV)

## N#Cc1ccc(CCC(Cl)CCO)cc1

ion formed,atom,deprotonation enthalpy (eV)
N#Cc1ccc(CCC(Cl)CC[O-])cc1,O,15.372

## N#CC(O)C(=O)OCC=O

ion formed,atom,deprotonation enthalpy (eV)
N#C[C-](O)C(=O)OCC=O,C,14.562
N#CC([O-])C(=O)OCC=O,O,14.902
N#CC(O)C(=O)O[CH-]C=O,C,14.951